Isomers (calculated, isolated molecules, 298.15 K)

C9H13NO4 (±1 kJ/mol)

isomer	ΔH relative to the lowest isomer listed (kJ/mol)
C=CO[C@H](/C=C\NC(C)=O)C(=O)OC	0
C=CO[C@H](/C=C/NC(C)=O)C(=O)OC	13

C17H28ClNOS (±4 kJ/mol)

isomer	ΔH relative to the lowest isomer listed (kJ/mol)
CC(=O)[C@]1(Cl)CCC[C@H]2[C@H](N(C)C)CC[C@]23CSCC[C@@H]31	0
OC[C@](CCl)(NC[C@]12CCC[C@@H]1C[C@H]1C[C@H]12)[C@H]1CCSC1	83

C9H14FN3O2S (±1.1 kJ/mol)

isomer	ΔH relative to the lowest isomer listed (kJ/mol)
CCO[C@H](C)O[C@H]1C[C@]1(F)Sc1ncn[nH]1	0
CCO[C@H](C)O[C@@H]1C[C@]1(F)Sc1ncn[nH]1	12
CCO[C@H](C)O[C@@H]1C[C@@]1(F)Sc1ncn[nH]1	13
CCO[C@H](C)O[C@H]1C[C@@]1(F)Sc1ncn[nH]1	16

C9H11NOSi (±0.9 kJ/mol)

isomer	ΔH relative to the lowest isomer listed (kJ/mol)
[SiH3]/N=C/C=C/Oc1ccccc1	0
[SiH3]/N=C/C=C\Oc1ccccc1	3
[SiH3]/N=C\C=C\Oc1ccccc1	8
[SiH3]/N=C\C=C/Oc1ccccc1	13

C13H27ClN3O3PS (±1.3 kJ/mol)

isomer	ΔH relative to the lowest isomer listed (kJ/mol)
CCN(C)[C@]12C[C@@](Cl)(S(C)(=O)=O)CN[C@H]1CN[C@@H](P(C)C)O2	0
CCN(C)[C@]12C[C@](Cl)(S(C)(=O)=O)CN[C@@H]1CN[C@@H](P(C)C)O2	21
CCN(C)[C@]12C[C@](Cl)(S(C)(=O)=O)CN[C@H]1CN[C@@H](P(C)C)O2	23
CCN(C)[C@]12C[C@](Cl)(S(C)(=O)=O)CN[C@@H]1CN[C@H](P(C)C)O2	37

C8H13BrO2 (±2 kJ/mol)

isomer	ΔH relative to the lowest isomer listed (kJ/mol)
CC(=O)O[C@H]1CCC[C@H](Br)C1	0
C=CC[C@H](Br)CCOC(C)=O	96
C=C[C@H](OC(=O)CBr)C(C)C	111
C[C@H](CC1CC1)OC(=O)CBr	137
COC(=O)[C@H](Br)CC1CCC1	140

C13H15NO2 (±1.1 kJ/mol)

isomer	ΔH relative to the lowest isomer listed (kJ/mol)
C=CO[C@H](/C=C/c1ccncc1)CC(C)=O	0
C=CO[C@H](/C=C\c1ccncc1)CC(C)=O	11

C12H24BrN6OP (±1.3 kJ/mol)

isomer	ΔH relative to the lowest isomer listed (kJ/mol)
C[C@H]([C@H]([C@@H](Br)O[C@H]1CCCCN1)P(C)C)n1nnnc1N	0
C[C@H]([C@H]([C@@H](Br)O[C@@H]1CCCCN1)P(C)C)n1nnnc1N	4
C[C@H]([C@H]([C@H](Br)O[C@@H]1CCCCN1)P(C)C)n1nnnc1N	5
C[C@H]([C@H]([C@H](Br)O[C@H]1CCCCN1)P(C)C)n1nnnc1N	5